Calculated enthalpies of isomers (gas phase, 298.15 K)

C12H12O3 (±3 kJ/mol)

isomer,enthalpy above the lowest of these (kJ/mol)
O=C[C@@H]1C[C@@H](Cc2ccccc2)OC1=O,0.0
O=C(O)CC(=O)c1cccc(C2CC2)c1,42.0
C=C(C=O)CO/C=C\Oc1ccccc1,243.6

C11H8ClF3 (±1 kJ/mol)

isomer,enthalpy above the lowest of these (kJ/mol)
C=C(/C=C/C(F)(F)F)c1ccc(Cl)cc1,0.0
C=C(/C=C\C(F)(F)F)c1ccc(Cl)cc1,17.5